Computed electron affinities of radicals (gas phase, 298.15 K, ±0.02 eV)

| radical | anion | electron affinity (eV) |
| --- | --- | --- |
| N#Cc1csc([O])n1 | N#Cc1csc([O-])n1 | 3.444 |
| [O]C(=O)c1ccc2ccc([N+](=O)[O-])nc2c1 | O=C([O-])c1ccc2ccc([N+](=O)[O-])nc2c1 | 4.105 |